## (CdO)6 clusters (from a machine-learned potential, ±0.05 eV), calculated

| isomer | shape | neighbours per atom | relative energy (eV) |
| --- | --- | --- | --- |
| A | round | 3.0 | 0.0 |
| B | flat | 2.0 | 0.2 |
| C | compact | 3.3 | 0.5 |
| D | flat | 2.3 | 0.9 |
| E | compact | 2.5 | 1.1 |

Isomer A (Å):
atom,x,y,z
Cd,-0.549,0.550,0.440
O,-1.197,-0.601,2.067
Cd,-1.267,0.717,3.697
O,0.046,2.546,0.193
Cd,-0.195,3.426,2.080
O,-0.787,2.739,3.969
O,1.613,-0.162,0.679
Cd,1.023,-0.847,2.570
O,0.780,0.031,4.457
Cd,2.092,1.861,0.951
O,2.025,3.179,2.581
Cd,1.377,2.025,4.207

Neighbours:
Cd: 6 with 3 O
O: 6 with 3 Cd

Isomer B (Å):
12
Cd6O6
Cd      0.702     -0.804     -1.744
O      -0.657      0.490     -1.187
O       1.995     -2.151     -2.335
Cd     -0.028      2.109     -0.281
Cd      6.349      0.129     -0.816
O       0.514      3.754      0.632
Cd      2.432      4.037      0.911
O       5.811     -1.516     -1.733
O       6.975      1.747      0.094
Cd      5.619      3.048      0.646
Cd      3.892     -1.793     -2.012
O       4.330      4.400      1.233

Neighbours:
Cd: 6 with 2 O
O: 6 with 2 Cd

Isomer C (Å):
Cd 0.025 0.041 0.060
O -0.181 -0.172 2.143
Cd 0.028 0.034 4.225
O -0.088 2.216 0.020
Cd -0.138 2.262 2.147
O -0.082 2.209 4.274
O 2.201 -0.038 0.013
Cd 2.254 -0.093 2.140
O 2.204 -0.046 4.267
Cd 2.088 2.138 0.063
O 2.300 2.344 2.144
Cd 2.094 2.129 4.225

Neighbours:
Cd: 4 with 3 O, 2 with 4 O
O: 4 with 3 Cd, 2 with 4 Cd